Computed bond lengths and angles of C=CC[C@@H]1C[C@@H]1CN (gas phase, atoms numbered as in the SMILES, hydrogens last)

bond,length (Å)
C1=C2,1.333
C2-C3,1.502
C3-C4,1.505
C4-C5,1.504
C5-C6,1.505
C6-C7,1.509
C7-N8,1.460
C6-C4,1.509

angle,value (degrees)
C1-C2-C3,125.8
C2-C3-C4,115.1
C3-C4-C5,120.1
C3-C4-C6,122.7
C5-C4-C6,59.9
C4-C5-C6,60.2
C5-C6-C7,119.5
C5-C6-C4,59.9
C7-C6-C4,122.3
C6-C7-N8,116.0